Relaxed molecules: computed positions (Å); atoms in the order of the SMILES, hydrogens last

O1: at (1.144, -3.268, 1.087)
O2: at (1.474, -1.909, 1.449)
C3: at (0.299, -1.322, 1.926)
O4: at (-0.650, -1.094, 0.924)
C5: at (-0.442, -0.033, 0.074)
C6: at (-1.545, 0.341, -0.690)
C7: at (-1.440, 1.398, -1.580)
C8: at (-0.238, 2.091, -1.711)
C9: at (0.855, 1.707, -0.950)
C10: at (0.768, 0.641, -0.056)
H11: at (0.820, -3.145, 0.185)
H12: at (0.629, -0.388, 2.383)
H13: at (-0.182, -1.980, 2.643)
H14: at (-2.470, -0.202, -0.566)
H15: at (-2.300, 1.688, -2.166)
H16: at (-0.157, 2.916, -2.403)
H17: at (1.796, 2.229, -1.051)
H18: at (1.640, 0.333, 0.499)

Bonds of each atom but hydrogen, with their lengths:
O1: O2 1.445, H11 0.966
O2: O1 1.445, C3 1.397
C3: O2 1.397, O4 1.399, H12 1.091, H13 1.086
O4: C3 1.399, C5 1.375
C5: O4 1.375, C6 1.393, C10 1.391
C6: C5 1.393, C7 1.386, H14 1.080
C7: C6 1.386, C8 1.394, H15 1.080
C8: C7 1.394, C9 1.386, H16 1.080
C9: C8 1.386, C10 1.394, H17 1.081
C10: C5 1.391, C9 1.394, H18 1.079

Aromatic bonds: C5:C6, C5:C10, C6:C7, C7:C8, C8:C9, C9:C10

SMILES: OOCOc1ccccc1

---

N1: at (-4.130, -2.114, 0.246)
C2: at (-2.954, -1.376, 0.119)
C3: at (-2.990, -0.019, -0.199)
C4: at (-1.816, 0.718, -0.266)
C5: at (-0.568, 0.138, -0.020)
C6: at (0.633, 0.961, -0.117)
C7: at (1.908, 0.556, 0.041)
C8: at (3.038, 1.445, -0.082)
C9: at (4.310, 1.039, 0.067)
S10: at (5.752, 2.017, -0.068)
C11: at (-0.547, -1.224, 0.307)
C12: at (-1.712, -1.967, 0.377)
H13: at (-4.020, -3.103, 0.092)
H14: at (-4.909, -1.747, -0.274)
H15: at (-3.941, 0.462, -0.391)
H16: at (-1.867, 1.769, -0.517)
H17: at (0.461, 2.008, -0.347)
H18: at (2.127, -0.482, 0.268)
H19: at (2.830, 2.486, -0.309)
H20: at (4.533, 0.003, 0.294)
H21: at (5.135, 3.163, -0.372)
H22: at (0.392, -1.717, 0.512)
H23: at (-1.667, -3.016, 0.638)

Bonds of each atom but hydrogen, with their lengths:
N1: C2 1.394, H13 1.007, H14 1.006
C2: N1 1.394, C3 1.394, C12 1.399
C3: C2 1.394, C4 1.388, H15 1.083
C4: C3 1.388, C5 1.398, H16 1.082
C5: C4 1.398, C6 1.459, C11 1.401
C6: C5 1.459, C7 1.347, H17 1.086
C7: C6 1.347, C8 1.443, H18 1.085
C8: C7 1.443, C9 1.344, H19 1.086
C9: C8 1.344, S10 1.748, H20 1.084
S10: C9 1.748, H21 1.337
C11: C5 1.401, C12 1.384, H22 1.080
C12: C2 1.399, C11 1.384, H23 1.082

Double bonds: C6=C7, C8=C9
Aromatic bonds: C2:C3, C2:C12, C3:C4, C4:C5, C5:C11, C11:C12

C6=C7 E: C5 and C8 on opposite sides
C8=C9 E: C7 and S10 on opposite sides

SMILES: Nc1ccc(/C=C/C=C/S)cc1

---

C1: at (-2.260, 1.416, -1.259)
S2: at (-0.823, 2.346, -1.811)
C3: at (0.390, 0.999, -1.874)
C4: at (0.642, 0.370, -0.536)
C5: at (1.358, 1.064, 0.448)
C6: at (1.588, 0.501, 1.694)
C7: at (1.093, -0.769, 1.981)
C8: at (0.372, -1.461, 1.016)
C9: at (-0.162, -2.802, 1.332)
O10: at (-0.822, -3.472, 0.570)
C11: at (0.151, -0.892, -0.241)
H12: at (-2.521, 0.644, -1.981)
H13: at (-3.082, 2.123, -1.184)
H14: at (-2.084, 0.967, -0.285)
H15: at (1.296, 1.460, -2.265)
H16: at (0.054, 0.251, -2.592)
H17: at (1.726, 2.058, 0.229)
H18: at (2.149, 1.047, 2.439)
H19: at (1.262, -1.220, 2.951)
H20: at (0.082, -3.175, 2.342)
H21: at (-0.410, -1.458, -0.974)

Bonds of each atom but hydrogen, with their lengths:
C1: S2 1.798, H12 1.089, H13 1.087, H14 1.087
S2: C1 1.798, C3 1.814
C3: S2 1.814, C4 1.500, H15 1.089, H16 1.090
C4: C3 1.500, C5 1.401, C11 1.386
C5: C4 1.401, C6 1.387, H17 1.082
C6: C5 1.387, C7 1.393, H18 1.081
C7: C6 1.393, C8 1.389, H19 1.083
C8: C7 1.389, C9 1.478, C11 1.397
C9: C8 1.478, O10 1.210, H20 1.104
O10: C9 1.210
C11: C4 1.386, C8 1.397, H21 1.083

Double bond: C9=O10
Aromatic bonds: C4:C5, C4:C11, C5:C6, C6:C7, C7:C8, C8:C11

SMILES: CSCc1cccc(C=O)c1

---

Br1: at (-2.127, -1.315, -3.090)
C2: at (-1.620, 0.502, -3.080)
C3: at (-0.677, 0.997, -2.282)
C4: at (0.124, 0.255, -1.303)
C5: at (1.513, 0.738, -0.965)
C6: at (0.407, 0.898, 0.037)
C7: at (0.361, 0.054, 1.250)
C8: at (-0.468, -0.998, 1.526)
C9: at (-0.247, -1.558, 2.816)
C10: at (0.746, -0.917, 3.498)
S11: at (1.420, 0.359, 2.576)
H12: at (-2.179, 1.097, -3.782)
H13: at (-0.487, 2.062, -2.369)
H14: at (-0.025, -0.815, -1.286)
H15: at (1.869, 1.625, -1.466)
H16: at (2.258, -0.018, -0.765)
H17: at (0.027, 1.904, 0.156)
H18: at (-1.213, -1.350, 0.828)
H19: at (-0.800, -2.393, 3.216)
H20: at (1.118, -1.129, 4.486)

Bonds of each atom but hydrogen, with their lengths:
Br1: C2 1.886
C2: Br1 1.886, C3 1.331, H12 1.077
C3: C2 1.331, C4 1.466, H13 1.085
C4: C3 1.466, C5 1.509, C6 1.513, H14 1.080
C5: C4 1.509, C6 1.501, H15 1.079, H16 1.080
C6: C4 1.513, C5 1.501, C7 1.478, H17 1.082
C7: C6 1.478, C8 1.368, S11 1.724
C8: C7 1.368, C9 1.424, H18 1.080
C9: C8 1.424, C10 1.365, H19 1.078
C10: C9 1.365, S11 1.712, H20 1.077
S11: C7 1.724, C10 1.712

Double bond: C2=C3
Aromatic bonds: C7:C8, C7:S11, C8:C9, C9:C10, C10:S11

C2=C3 Z: Br1 and C4 on the same side

SMILES: Br/C=C\[C@H]1C[C@@H]1c1cccs1